Computed geometry (isolated molecules, Å, at the energy minimum):

26
C10H14O2
H -0.099 -0.058 -3.601
H 1.907 -0.731 -0.745
C -1.919 1.004 0.226
C 1.906 -1.554 2.895
H -0.882 1.666 -2.243
C -0.089 -0.720 0.119
C 0.461 0.021 -2.672
H 0.492 1.597 -1.163
O 0.530 -1.304 -2.165
H -2.622 0.351 0.758
C -1.045 0.166 -0.692
H -2.491 1.734 -0.345
C -0.469 0.874 2.037
H -0.665 -1.530 0.574
H -1.164 0.186 2.534
H 1.203 -2.341 -0.573
C -0.236 0.982 -1.693
H 2.431 -2.205 3.550
H -1.710 -0.492 -1.256
H 1.271 0.795 0.819
C 0.976 -1.309 -0.825
C 1.323 -0.810 2.146
H 1.472 0.372 -2.907
H 0.011 1.491 2.793
C 0.574 0.074 1.256
O -1.167 1.742 1.174

Structure: C#C[C@@H]1COC[C@H]2CCOC[C@H]21

35
C13H14FN3O4
C 3.472 1.181 -2.968
C -3.911 -1.347 2.101
C 1.598 0.472 -0.702
C -3.241 0.094 -1.852
O 1.701 1.629 -1.383
H -3.665 -0.602 2.856
O 2.542 -0.218 -0.416
H 1.537 -1.281 4.925
O 0.809 -0.417 1.814
H 4.323 1.530 -5.780
N -1.400 -0.634 1.280
C -0.862 0.313 -1.252
C 3.039 1.974 -1.782
H 3.002 3.028 -2.039
O 4.160 0.940 -5.042
H 0.026 -1.894 3.026
N 3.746 1.817 -4.036
F -0.620 0.741 -2.483
H 2.478 -1.559 3.452
C 1.738 -0.913 3.921
C -0.169 -0.314 0.916
C -2.168 -0.018 -0.930
H 2.154 0.090 3.995
C -2.384 -0.504 0.382
C 0.189 0.172 -0.356
H 3.712 1.806 -0.943
C -4.205 0.160 -2.578
H -3.341 -2.249 2.317
H -4.971 -1.574 2.156
N -3.623 -0.860 0.772
C 0.462 -0.900 3.120
H -4.363 -0.747 0.103
H -0.290 -0.243 3.556
H -5.030 0.228 -3.243
H 3.555 0.100 -2.907

Structure: C#Cc1c(NC)nc(OCC)c(C(=O)OC/C=N/O)c1F

35
C13H14FN3O4
C -0.155 -0.417 -4.356
O -1.484 -2.690 0.357
C -0.626 -0.710 -0.658
N -2.003 -2.265 4.437
H 2.508 1.055 0.997
N 1.098 0.912 -1.131
H -0.655 -1.660 3.092
C 2.672 2.378 -2.824
N 1.677 1.438 -3.286
H 2.316 2.023 3.303
O -3.400 -2.360 4.573
C -0.757 -0.922 -2.020
C -0.008 -0.228 -2.958
C -0.224 -0.525 -5.558
H -0.314 -0.646 -6.609
C 1.549 1.335 1.432
H -3.404 -0.629 2.689
C 0.922 0.707 -2.443
H 1.571 1.258 -4.267
O -2.050 -0.680 1.194
C -1.414 -1.490 0.327
O 0.553 0.385 1.028
H 1.856 0.318 3.299
C 0.351 0.225 -0.284
H -3.270 -2.211 1.902
C 1.581 1.307 2.939
F -1.654 -1.796 -2.453
H 0.608 1.569 3.349
H 3.447 1.879 -2.242
C -1.711 -1.777 3.298
H 2.221 3.146 -2.199
H -3.497 -2.740 5.448
H 3.125 2.846 -3.693
H 1.279 2.317 1.046
C -2.711 -1.353 2.269

Structure: C#Cc1c(NC)nc(OCC)c(C(=O)OC/C=N\O)c1F

30
C10H11ClF5NO2
F -4.276 -1.485 1.960
F -2.828 -2.920 2.651
N -0.183 -0.801 0.347
C -0.932 -1.701 1.116
C 0.722 1.246 -0.323
H 0.519 3.208 -1.354
H 1.833 -0.313 -1.544
C -3.216 -2.190 1.615
C 0.535 1.265 -2.492
H 3.428 1.138 1.766
H -0.991 2.264 -1.250
O 2.461 2.829 0.077
F -3.559 -3.014 0.638
C 2.056 1.699 0.233
H 0.210 0.697 1.761
C 0.863 0.175 -1.452
H -1.179 1.041 0.712
C 0.091 2.210 -1.352
H 1.445 1.612 -2.976
C 2.888 0.662 0.952
H 3.624 0.273 0.247
H 2.299 -0.176 1.318
C -0.170 -0.892 -1.078
Cl -1.803 -0.579 -1.833
C -0.176 0.611 0.747
F -0.854 -2.930 0.597
F -0.422 -1.750 2.358
H 0.082 -1.892 -1.407
O -2.265 -1.298 1.212
H -0.203 1.012 -3.246

Structure: CC(=O)[C@@]12CC[C@@H]1[C@H](Cl)N(C(F)(F)OC(F)(F)F)C2

33
C11H15N3OS3
C 1.033 -2.099 -1.218
C 1.438 0.617 0.137
C 1.457 -2.133 -2.682
H 1.904 -1.911 -0.593
C -2.973 -0.836 0.735
H -1.397 0.999 -0.012
S -0.256 0.008 -2.477
H -4.104 -2.620 0.929
S 1.621 -0.412 -3.217
O -3.243 -0.478 -0.397
H -3.463 -2.044 2.483
N -1.833 -0.445 1.374
N 0.294 -0.255 0.270
H 1.430 1.072 2.337
H 3.063 0.956 1.652
C 1.837 2.600 0.774
H -0.544 1.167 1.527
H 2.379 4.689 1.402
C -0.017 -1.008 -0.928
C -0.878 0.451 0.780
C 2.034 1.249 1.449
H 2.201 0.108 -0.447
C -3.884 -1.740 1.527
N 1.479 4.501 -0.451
C 1.961 4.004 0.679
C 1.260 2.067 -0.342
H -1.622 -0.843 2.271
H 0.625 -3.065 -0.919
H 0.711 -2.618 -3.309
H 2.420 -2.626 -2.812
H -1.001 -1.446 -0.786
S 0.887 3.303 -1.435
H -4.820 -1.213 1.701

Structure: CC(=O)NCN([C@@H]1CCSS1)[C@@H]1Cc2cnsc21

33
C11H15N3OS3
N 0.305 0.700 -2.097
C 0.712 -0.357 -1.200
O -1.500 -0.465 -2.780
S -0.663 -2.747 2.844
C 2.337 1.209 1.442
N -0.098 -0.417 0.004
H 0.621 -1.297 -1.739
H -1.097 -1.995 -0.797
C -2.302 -2.446 2.132
C 1.960 -0.251 1.645
H -1.199 1.498 -4.670
H -2.311 1.990 -3.401
H -2.973 -1.427 0.348
H 2.446 -0.960 0.978
H -2.684 -3.391 1.748
C 1.104 1.566 0.982
H 4.248 2.335 1.807
C 0.501 0.177 1.167
C -0.838 -1.632 0.195
S 0.103 -3.057 0.960
H -0.658 2.643 -3.431
N 2.677 3.445 1.055
S 1.091 3.224 0.615
H 1.764 -0.196 -0.965
C -1.271 1.764 -3.618
H -2.956 -2.083 2.924
H -0.198 0.129 1.998
H 2.001 -0.628 2.665
H -2.076 -0.418 1.466
H 0.716 1.611 -1.991
C -2.121 -1.413 1.027
C -0.856 0.571 -2.796
C 3.217 2.316 1.485

Structure: CC(=O)NCN([C@@H]1CCSS1)[C@H]1Cc2cnsc21